## Computed enthalpies of homolysis of c1cnc(CC2(CCCc3cnncn3)CCCS2)nn1 (isolated molecules, 298.15 K, machine-learned potential, ±3 kJ/mol)

bond: radicals formed, enthalpy of homolysis (kJ/mol)
- C-C: [c]1nccnn1 + [CH2]C1(CCCc2cnncn2)CCCS1, 436.3
- C-C: [CH2]c1nccnn1 + c1nncc(CCC[C]2CCCS2)n1, 300.4
- C-C: c1cnc(C[C]2CCCS2)nn1 + [CH2]CCc1cnncn1, 341.2
- C-C: [CH2]C1(Cc2nccnn2)CCCS1 + [CH2]Cc1cnncn1, 378.2
- C-C: [CH2]CC1(Cc2nccnn2)CCCS1 + [CH2]c1cnncn1, 336.4
- C-C: [CH2]CCC1(Cc2nccnn2)CCCS1 + [c]1cnncn1, 420.7
- C-H: [c]1cnc(CC2(CCCc3cnncn3)CCCS2)nn1 + hydrogen atom ([H]), 459.7
- C-H: [c]1cnnc(CC2(CCCc3cnncn3)CCCS2)n1 + hydrogen atom ([H]), 440.2
- C-H: [CH](c1nccnn1)C1(CCCc2cnncn2)CCCS1 + hydrogen atom ([H]), 371.5
- C-H: [CH](CCc1cnncn1)C1(Cc2nccnn2)CCCS1 + hydrogen atom ([H]), 406.3
- C-H: [CH](Cc1cnncn1)CC1(Cc2nccnn2)CCCS1 + hydrogen atom ([H]), 411.3
- C-H: [CH](CCC1(Cc2nccnn2)CCCS1)c1cnncn1 + hydrogen atom ([H]), 363.1
- C-H: [c]1nncnc1CCCC1(Cc2nccnn2)CCCS1 + hydrogen atom ([H]), 452.1
- C-H: [c]1nncc(CCCC2(Cc3nccnn3)CCCS2)n1 + hydrogen atom ([H]), 460.9
- C-H: [CH]1CCSC1(CCCc1cnncn1)Cc1nccnn1 + hydrogen atom ([H]), 415.3
- C-H: [CH]1CSC(CCCc2cnncn2)(Cc2nccnn2)C1 + hydrogen atom ([H]), 408.6
- C-H: [CH]1CCC(CCCc2cnncn2)(Cc2nccnn2)S1 + hydrogen atom ([H]), 378.7